# Enthalpies of isomers, computed (gas phase, 298.15 K)

## C8H14O2 (±0.2 kcal/mol)

isomer: relative enthalpy (kcal/mol)
CO[C@@H]1C[C@@H]1/C=C/CCO: 0.0
CO[C@@H]1C[C@@H]1/C=C\CCO: 0.4
CO[C@@H]1C[C@H]1/C=C\CCO: 0.6
CO[C@@H]1C[C@H]1/C=C/CCO: 0.6

## C11H8N8S2 (±0.3 kcal/mol)

C(=N/c1ccccc1S/C=C/c1nnsn1)/c1nn[nH]n1: 0.0
C(=C\c1nnsn1)/Sc1ccccc1/N=C/c1nn[nH]n1: 1.0
C(=C/c1nnsn1)/Sc1ccccc1/N=C/c1nn[nH]n1: 1.5
C(=C/c1nnsn1)/Sc1ccccc1/N=C\c1nn[nH]n1: 3.6

## C2H7BO4S (±0.4 kcal/mol)

C[S@@](=O)COB(O)O: 0.0
OB(O)CC(O)(O)S: 2.4
CS(=O)(=O)CB(O)O: 6.6

## C13H18N2O4S3 (±0.9 kcal/mol)

COc1ccc(/C(S)=N\O)c(S(=O)(=O)N[C@@H]2CCCCS2)c1: 0.0
O=S(=O)(c1onc2c1SCCCC2)[C@@H]1CC[C@@H](/C=N\O)CS1: 29.2

## C11H12F3NO2 (±0.7 kcal/mol)

Cc1ccc(CC(=O)NCOC(F)(F)F)cc1: 0.0
O=C(NCc1ccccc1)[C@@H](O)CC(F)(F)F: 0.9
CC(=O)OC[C@@H](N)c1ccc(C(F)(F)F)cc1: 4.3
Nc1ccc(CC(=O)C[C@@H](O)C(F)(F)F)cc1: 9.6
Cc1ccc(CN(C=O)COC(F)(F)F)cc1: 9.7
CN(C)COC(=O)c1cccc(C(F)(F)F)c1: 14.2
NC[C@@H](O)C(=O)Cc1ccc(C(F)(F)F)cc1: 15.2
NCC(=O)C[C@@H](O)c1ccc(C(F)(F)F)cc1: 16.1

## C16H24N4O2 (±0.3 kcal/mol)

O=C(O)[C@@H]1CNCC[C@@H]2CCCC[C@@]21NCc1cnccn1: 0.0
O=C(O)[C@@H]1CNCC[C@@H]2CCCC[C@]21NCc1cnccn1: 2.2
O=C(O)[C@@H]1CNCC[C@H]2CCCC[C@]21NCc1cnccn1: 2.5
O=C(O)[C@@H]1CNCC[C@H]2CCCC[C@@]21NCc1cnccn1: 3.3

## C10H18N2OS (±0.2 kcal/mol)

CS[C@@H]1C[C@H](C(N)=O)[C@@H]2CNCC[C@H]21: 0.0
CS[C@@H]1C[C@@H](C(N)=O)[C@H]2CNCC[C@H]21: 1.5
CS[C@@H]1C[C@@H](C(N)=O)[C@H]2CNCC[C@@H]21: 1.6
CS[C@@H]1C[C@H](C(N)=O)[C@@H]2CNCC[C@@H]21: 1.8

## C11H15ClO (±0.6 kcal/mol)

OC[C@@H](CCCl)Cc1ccccc1: 0.0
CO[C@@H](Cl)CCc1ccc(C)cc1: 2.1
COCCC[C@@H](Cl)c1ccccc1: 9.8
COCCCCc1ccc(Cl)cc1: 10.7